**Conformers (calculated, gas phase, atoms numbered as in the SMILES, hydrogens last, ±0.4 kJ/mol)**

**CC(=O)C(C)(O)O**

conformer: shape, ΔE (kJ/mol)
- 1: C1-C2-C4-C5 -56°; C2-C4-O6-H14 -4°; C2-C4-O7-H15 92°; hydrogen bond O6-H···O3 1.94 Å, 0.0
- 2: C1-C2-C4-C5 -57°; C2-C4-O6-H14 -14°; C2-C4-O7-H15 153°; hydrogen bond O6-H···O3 1.99 Å, 1.4

**CC(=O)C(O)(O)CB(O)O**

- 1: C1-C2-C4-O5 -170°; C2-C4-O5-H14 -28°; C2-C4-O6-H15 180°; C2-C4-C7-B8 -63°; C4-C7-B8-O9 -36°; hydrogen bond O5-H···O3 2.04 Å; hydrogen bond O9-H···O5 1.99 Å, 0.0
- 2: C1-C2-C4-O5 -177°; C2-C4-O5-H14 -6°; C2-C4-O6-H15 101°; C2-C4-C7-B8 75°; C4-C7-B8-O9 39°; hydrogen bond O5-H···O3 1.93 Å; hydrogen bond O9-H···O6 1.94 Å, 0.1
- 3: C1-C2-C4-O5 -168°; C2-C4-O5-H14 -17°; C2-C4-O6-H15 75°; C2-C4-C7-B8 -63°; C4-C7-B8-O9 145°; hydrogen bond O5-H···O3 1.94 Å; hydrogen bond O10-H···O5 2.02 Å, 13.5
- 4: C1-C2-C4-O5 64°; C2-C4-O5-H14 -177°; C2-C4-O6-H15 -17°; C2-C4-C7-B8 -173°; C4-C7-B8-O9 134°; hydrogen bond O5-H···O10 2.05 Å; hydrogen bond O6-H···O3 2.01 Å, 16.6
- 5: C1-C2-C4-O5 10°; C2-C4-O5-H14 80°; C2-C4-O6-H15 164°; C2-C4-C7-B8 179°; C4-C7-B8-O9 -137°; hydrogen bond O6-H···O10 1.98 Å, 36.3

**CC(=O)C(O)(O)CC(F)F**

- 1: C1-C2-C4-O5 -65°; C2-C4-O5-H14 -81°; C2-C4-O6-H15 8°; C2-C4-C7-C8 66°; C4-C7-C8-F9 180°; hydrogen bond O6-H···O3 1.93 Å, 0.0
- 2: C1-C2-C4-O5 -62°; C2-C4-O5-H14 177°; C2-C4-O6-H15 16°; C2-C4-C7-C8 168°; C4-C7-C8-F9 179°; hydrogen bond O6-H···O3 1.99 Å, 1.7
- 3: C1-C2-C4-O5 70°; C2-C4-O5-H14 -74°; C2-C4-O6-H15 -165°; C2-C4-C7-C8 -171°; C4-C7-C8-F9 -60°, 10.0
- 4: C1-C2-C4-O5 -63°; C2-C4-O5-H14 -87°; C2-C4-O6-H15 5°; C2-C4-C7-C8 173°; C4-C7-C8-F9 81°; hydrogen bond O6-H···O3 1.93 Å, 10.4
- 5: C1-C2-C4-O5 28°; C2-C4-O5-H14 87°; C2-C4-O6-H15 20°; C2-C4-C7-C8 68°; C4-C7-C8-F9 -74°; hydrogen bond O6-H···O3 2.01 Å, 12.6

**CC(=O)C(O)(O)CCC(=O)O**

- 1: C1-C2-C4-O5 -46°; C2-C4-O5-H15 -85°; C2-C4-O6-H16 -4°; C2-C4-C7-C8 66°; C4-C7-C8-C9 -79°; hydrogen bond O6-H···O3 1.93 Å, 0.0
- 2: C1-C2-C4-O5 -63°; C2-C4-O5-H15 -87°; C2-C4-O6-H16 5°; C2-C4-C7-C8 175°; C4-C7-C8-C9 180°; hydrogen bond O6-H···O3 1.93 Å, 0.8
- 3: C1-C2-C4-O5 -178°; C2-C4-O5-H15 -6°; C2-C4-O6-H16 91°; C2-C4-C7-C8 -61°; C4-C7-C8-C9 176°; hydrogen bond O5-H···O3 1.95 Å, 3.8
- 4: C1-C2-C4-O5 -179°; C2-C4-O5-H15 -3°; C2-C4-O6-H16 -89°; C2-C4-C7-C8 166°; C4-C7-C8-C9 -83°; hydrogen bond O5-H···O3 1.95 Å, 4.6
- 5: C1-C2-C4-O5 -61°; C2-C4-O5-H15 -114°; C2-C4-O6-H16 5°; C2-C4-C7-C8 -179°; C4-C7-C8-C9 72°; hydrogen bond O6-H···O3 1.94 Å, 6.8

**CC(=O)C(O)(O)CN(C)C**

- 1: C1-C2-C4-O5 -63°; C2-C4-O5-H14 153°; C2-C4-O6-H15 17°; C2-C4-C7-N8 -160°; C4-C7-N8-C9 -83°; hydrogen bond O5-H···N8 2.03 Å; hydrogen bond O6-H···O3 1.98 Å, 0.0
- 2: C1-C2-C4-O5 -63°; C2-C4-O5-H14 -96°; C2-C4-O6-H15 7°; C2-C4-C7-N8 44°; C4-C7-N8-C9 81°; hydrogen bond O6-H···O3 1.92 Å, 2.4
- 3: C1-C2-C4-O5 -63°; C2-C4-O5-H14 -149°; C2-C4-O6-H15 -80°; C2-C4-C7-N8 157°; C4-C7-N8-C9 -148°; hydrogen bond O5-H···N8 1.96 Å, 4.4
- 4: C1-C2-C4-O5 46°; C2-C4-O5-H14 91°; C2-C4-O6-H15 10°; C2-C4-C7-N8 58°; C4-C7-N8-C9 -160°; hydrogen bond O6-H···O3 1.93 Å, 11.3

**CC(=O)C(O)(O)C[S@](C)=O**

- 1: C1-C2-C4-O5 -63°; C2-C4-O5-H14 88°; C2-C4-O6-H15 161°; C2-C4-C7-S8 177°; C4-C7-S8-C9 163°; hydrogen bond O6-H···O10 1.79 Å, 0.0
- 2: C1-C2-C4-O5 -177°; C2-C4-O5-H14 -17°; C2-C4-O6-H15 -169°; C2-C4-C7-S8 174°; C4-C7-S8-C9 75°; hydrogen bond O5-H···O3 1.97 Å; hydrogen bond O6-H···O10 1.82 Å, 0.1
- 3: C1-C2-C4-O5 -51°; C2-C4-O5-H14 -164°; C2-C4-O6-H15 -83°; C2-C4-C7-S8 174°; C4-C7-S8-C9 79°; hydrogen bond O5-H···O10 1.75 Å, 2.3
- 4: C1-C2-C4-O5 -175°; C2-C4-O5-H14 -6°; C2-C4-O6-H15 82°; C2-C4-C7-S8 -61°; C4-C7-S8-C9 180°; hydrogen bond O5-H···O3 1.91 Å, 6.0